## Geometry (calculated, isolated molecules, Å, at the energy minimum)

### COC(=O)/C=C\C=O, C5H6O3

Rotational constants (GHz): 7.156, 0.968, 0.857

14
COC(=O)/C=C\C=O C5H6O3
H -0.7188 3.4557 -0.8194
H 0.3850 -2.3097 -0.7865
C 0.1127 -0.3023 1.1483
C -0.0833 0.3792 -0.1553
C 0.3688 -1.6080 1.3132
C -0.5155 2.4439 -1.1482
C 0.5074 -2.6308 0.2515
O 0.7489 -3.7836 0.5439
O -0.3156 1.6840 0.0500
H 0.3780 2.4100 -1.7654
H -1.3538 2.0434 -1.7111
H 0.0376 0.3409 2.0134
H 0.4953 -1.9969 2.3157
O -0.0468 -0.1259 -1.2500

### CN(c1ccsc1)[C@@H]1CCC[C@@]1(C)[P@@](CF)CC(F)F, C14H21F3NPS

Rotational constants (GHz): 0.392, 0.187, 0.155

41
CN(c1ccsc1)[C@@H]1CCC[C@@]1(C)[P@@](CF)CC(F)F C14H21F3NPS
C -1.6344 0.2380 1.7072
H 1.2870 1.0477 -2.6268
H 1.6932 3.0373 -1.2201
C 0.9861 0.2036 -0.6423
C 0.7548 2.6836 -0.7747
H -3.2648 -1.3681 0.1723
H -1.0424 0.5928 -2.5457
H 0.6639 -0.9235 -3.6517
P -0.8989 -1.2084 0.8295
C -0.3674 -0.5356 -0.8208
F -3.0446 -2.4441 2.6163
H -1.9231 -0.0882 2.7054
F -2.0236 -4.0647 1.5615
N 0.9330 1.4957 0.0352
C -1.4101 0.3009 -1.5588
H 3.1274 0.5232 4.0030
H 2.7046 0.2485 -1.9790
H 2.3350 3.8005 0.9801
S 3.2076 2.7354 2.9862
H -1.6764 1.1968 -1.0043
C 2.0181 0.6481 2.1185
H -0.8874 1.0270 1.7765
C 2.3496 2.8636 1.5073
H 0.5704 -2.4738 -1.0750
H 0.3507 3.4800 -0.1505
H -3.8890 -3.5179 1.1787
F -2.7742 0.7751 1.1007
C -2.9264 -3.0615 1.4058
C 1.6192 0.1907 -2.0446
C 0.0924 -1.7140 -1.6987
C 1.7544 1.6740 1.1507
H -0.7409 -2.1907 -2.2145
H -2.2849 -2.6459 -0.5573
C -2.4648 -2.0842 0.3596
H 1.9378 -1.8201 -2.8565
H 1.6001 -0.4491 -0.0202
C 2.7951 1.0879 3.1487
C 1.1236 -1.1193 -2.6845
H 0.0445 2.4902 -1.5708
H -2.3230 -0.2741 -1.7123
H 1.6278 -0.3574 2.0659

### CN(c1ccsc1)[C@@H]1CCC[C@@]1(C)[P@](CF)CC(F)F, C14H21F3NPS

Rotational constants (GHz): 0.333, 0.237, 0.161

41
CN(c1ccsc1)[C@@H]1CCC[C@@]1(C)[P@](CF)CC(F)F C14H21F3NPS
C -0.9937 3.6206 1.7006
H 0.4881 -1.7171 -2.2576
C 2.8516 -0.4867 -1.6027
C 2.3638 -1.2106 -0.3306
H 0.2131 -2.8837 -0.9644
C -1.0452 1.0867 -2.2612
C -0.4641 2.4759 1.1818
H -2.1016 3.3888 -1.6141
H 0.3174 -2.9269 2.9976
N -0.4916 1.1319 -0.9233
H -2.1299 1.1709 -2.1982
H 2.8877 -1.1790 -2.4422
H -1.8252 -0.3726 0.6057
F -3.5552 -0.8450 2.5226
H 3.8587 -0.0985 -1.4674
F 0.0490 -3.7566 1.1843
H -0.6742 1.8959 -2.9025
C -1.5376 -1.1168 1.3499
S -1.9638 4.4511 0.5700
H 1.2788 1.1122 0.1244
C -2.2039 -0.7621 2.6473
H 2.2831 1.6209 -1.9194
C -0.8454 2.2629 -0.1849
H -1.8833 -2.0986 1.0256
C 1.8272 0.6333 -1.8728
C 0.8537 -0.9381 -0.2676
H 0.1554 1.8026 1.7551
C -1.6623 3.2743 -0.6396
H -0.8674 4.0055 2.6983
H 2.8507 -0.7792 0.5489
H 1.3252 0.4688 -2.8236
F -1.8487 -1.6527 3.6216
C 0.6631 -2.7843 1.9745
C 0.1000 -1.8392 -1.2436
H -1.9597 0.2364 3.0074
P 0.3026 -1.0445 1.5017
H -0.8114 0.1375 -2.7303
H -0.9642 -1.6090 -1.2633
H 1.7393 -2.9525 1.9335
H 2.5889 -2.2767 -0.3425
C 0.8312 0.5542 -0.6990

### C[S@@](=O)CCl, C2H5ClOS

Rotational constants (GHz): 6.771, 1.873, 1.603

10
C[S@@](=O)CCl C2H5ClOS
O -2.0881 -0.1222 0.0500
Cl 1.6662 1.5775 -0.6404
H -0.5377 2.2243 -0.1035
H 0.2142 -1.2925 1.0398
H 0.1600 1.1465 1.1424
S -0.8128 -0.0443 -0.6968
C 0.0681 1.3419 0.0769
H 1.2569 -1.2123 -0.4262
C 0.2454 -1.3387 -0.0475
H -0.1723 -2.2800 -0.3946